Dissociation curves of CN(C)C#[N+][O-] and methylamine, CN, N···N (computed, isolated molecules, molecules kept rigid in the shapes that they have in contact, zero with the same shapes far apart, ±0.1 kcal/mol)

distance (Å): interaction energy (kcal/mol)
- 2.65: -3.7
- 2.85: -6.0
- 3.05: -6.6
- 3.25: -6.3
- 3.45: -5.6
- 3.75: -4.6
- 4.05: -3.6
- 4.55: -2.3
- 5.05: -1.5
- 6.05: -0.7
- 7.05: -0.4
- 9.05: -0.2